Calculated positions (Å) and forces (meV/Å, ±9), one bond to hydrogen stretched or pressed. Atoms in the order of the SMILES, hydrogens last

| molecule | bond | relaxed length (Å) | length (Å) | force on H, away from its neighbour (meV/Å) | energy above the relaxed shape (meV) |
| --- | --- | --- | --- | --- | --- |
| CC(=O)N/C=C\C=N\Cl | N4–H13 | 1.014 | 1.216 | -4419 | 562 |

# CC(=O)N/C=C\C=N\Cl

{"atoms": ["C", "C", "O", "N", "C", "C", "C", "N", "Cl", "H", "H", "H", "H", "H", "H", "H"],
 "positions": [[1.243, 0.875, 2.265], [1.345, 1.017, 0.772], [2.179, 1.69, 0.209], [0.387, 0.298, 0.074], [0.322, 0.312, -1.291], [-0.593, -0.368, -2.018], [-1.632, -1.209, -1.472], [-1.756, -1.379, -0.199], [-3.06, -2.426, 0.226], [0.244, 1.14, 2.607], [1.977, 1.523, 2.732], [1.433, -0.158, 2.554], [-0.44, -0.374, 0.66], [1.076, 0.924, -1.762], [-0.553, -0.281, -3.091], [-2.31, -1.699, -2.166]],
 "forces": [[59.0, 21.0, 32.0], [-90.0, -53.0, 11.0], [55.0, 43.0, -14.0], [-2822.0, -2291.0, 2068.0], [-36.0, -55.0, 364.0], [-163.0, -121.0, -55.0], [206.0, 167.0, -124.0], [-33.0, -30.0, 197.0], [-6.0, -1.0, 41.0], [-8.0, 6.0, -6.0], [-10.0, -9.0, 2.0], [-1.0, 0.0, -9.0], [2829.0, 2313.0, -2526.0], [23.0, 23.0, -1.0], [-9.0, -8.0, -13.0], [6.0, -4.0, 33.0]]}